Enthalpies of isomers (calculated, isolated molecules, 298.15 K, from a machine-learned potential, ±0.3 kcal/mol)

C8H16BF2N7O2S

| isomer | relative enthalpy (kcal/mol) |
| --- | --- |
| N[C@H](N(NB(O)O)c1cnns1)N(C(F)F)[C@@H]1CCNC1 | 0.0 |
| N[C@H](N(NB(O)O)c1cnns1)N(C(F)F)[C@H]1CCNC1 | 3.3 |

C13H19P

| isomer | relative enthalpy (kcal/mol) |
| --- | --- |
| Cc1ccc([C@H]2CC[C@@H]2P(C)C)cc1 | 0.0 |
| Cc1ccc([C@H]2CC[C@H]2P(C)C)cc1 | 0.7 |

C16H22F2N3PS

| isomer | relative enthalpy (kcal/mol) |
| --- | --- |
| CN[C@]1(P(C)C)CS[C@@H](C#Cc2ccncn2)CC[C@H]1C(F)F | 0.0 |
| CN[C@]1(P(C)C)CS[C@H](C#Cc2ccncn2)CC[C@@H]1C(F)F | 1.4 |
| CN[C@]1(P(C)C)CS[C@H](C#Cc2ccncn2)CC[C@H]1C(F)F | 2.0 |
| CN[C@]1(P(C)C)CS[C@@H](C#Cc2ccncn2)CC[C@@H]1C(F)F | 3.0 |

C13H16F3N3O2S2

| isomer | relative enthalpy (kcal/mol) |
| --- | --- |
| COC(=O)n1cc(CS[C@H]2N[C@H]3CCC[C@H]32)nc1SC(F)(F)F | 0.0 |
| COC(=O)n1cc(CS[C@H]2N[C@@H]3CCC[C@@H]32)nc1SC(F)(F)F | 0.8 |
| COC(=O)n1cc(CS[C@H]2N[C@H]3CCC[C@@H]32)nc1SC(F)(F)F | 23.0 |
| COC(=O)n1cc(CS[C@H]2N[C@@H]3CCC[C@H]32)nc1SC(F)(F)F | 24.5 |